# Calculated reaction enthalpies from bond strengths (gas phase, 298.15 K, bond dissociation enthalpies in kJ/mol, ±1.8 kJ/mol)

C=CC(=C)CF + hydrogen fluoride, F -> fluorine, FF + isoprene, C=CC(=C)C: ΔH 448.3 kJ/mol
  broken: F-C in C=CC(=C)CF 418.4, F-H in hydrogen fluoride, F 570.3
  formed: F-F in fluorine, FF 160.4, C-H in isoprene, C=CC(=C)C 380.0